Calculated reaction energies (gas phase, 298.15 K, machine-learned potential, ±2 kJ/mol)

reaction	ΔH (kJ/mol)
C=C(C)C1C=CC1 + C = C=CC + CC1C=CC1	24.3